# Proton affinities, computed (isolated molecules, 298.15 K, ±0.02 eV)

## C=CC=CCC(=O)OC

ion formed	atom	proton affinity (eV)
C=CC=CCC(=[OH+])OC	O	8.820
C=CC=CCC(=O)[OH+]C	O	7.948

## C=CCOC(=O)O

ion formed	atom	proton affinity (eV)
C=CCOC(O)=[OH+]	O	8.455
C=CC[OH+]C(=O)O	O	7.588
C=CCOC(=O)[OH2+]	O	7.387

## C#CC1CC1S(C)(=O)=O

ion formed	atom	proton affinity (eV)
C#CC1CC1S(C)(=O)=[OH+]	O	8.407

## FC1CCN(F)CC1

ion formed	atom	proton affinity (eV)
FC1CC[NH+](F)CC1	N	9.000

## O=Cc1nonc1O

ion formed	atom	proton affinity (eV)
O=Cc1no[nH+]c1O	N	8.114
O=Cc1[nH+]onc1O	N	7.755
Oc1nonc1C=[OH+]	O	7.696

## C#CCC#CCC(N)=O

ion formed	atom	proton affinity (eV)
C#CCC#CCC(N)=[OH+]	O	9.124

## CN1CCC(CO)C1

ion formed	atom	proton affinity (eV)
C[NH+]1CCC(CO)C1	N	10.283

## C#CCC#CCC#N

ion formed	atom	proton affinity (eV)
C#CCC#CCC#[NH+]	N	8.088

## C=CCC1=CC1C=O

ion formed	atom	proton affinity (eV)
C=CCC1=CC1C=[OH+]	O	8.887

## COC1CCN(C=O)C1

ion formed	atom	proton affinity (eV)
COC1CCN(C=[OH+])C1	O	9.446
C[OH+]C1CCN(C=O)C1	O	8.322

## NCC(=O)C1CCCC1

ion formed	atom	proton affinity (eV)
[NH3+]CC(=O)C1CCCC1	N	9.575
NCC(=[OH+])C1CCCC1	O	9.300